## Isomers of C7H9N5O (calculated, gas phase, 298.15 K, ±0.6 kcal/mol)

{"isomer": "COc1nnc(N(C)/C=C/C#N)[nH]1", "relative_enthalpy_kcal_per_mol": 0.0}
{"isomer": "C[C@@H](c1cnncn1)[C@@H](C#N)NO", "relative_enthalpy_kcal_per_mol": 31.9}